Acidities (computed, isolated molecules, 298.15 K, ±2 kJ/mol):

**C=CC(=O)OCC(=O)O**

ion formed,atom,deprotonation enthalpy (kJ/mol)
C=CC(=O)OCC(=O)[O-],O,1411
C=CC(=O)O[CH-]C(=O)O,C,1508

**C=CC(=O)OCC(=O)OC**

ion formed,atom,deprotonation enthalpy (kJ/mol)
C=CC(=O)O[CH-]C(=O)OC,C,1518

**C=CC(=O)OCC(C)=O**

ion formed,atom,deprotonation enthalpy (kJ/mol)
C=CC(=O)O[CH-]C(C)=O,C,1497
C=CC(=O)OCC([CH2-])=O,C,1509